**Conformers (calculated, isolated molecules, atoms numbered as in the SMILES, hydrogens last, ±0.1 kcal/mol)**

**CO[C@@H]1C[C@@H](CO)CCC1=O**

| conformer | shape | energy above the lowest (kcal/mol) |
| --- | --- | --- |
| 1 | C1-O2-C3-C4 -173°; C4-C5-C6-O7 61°; C5-C6-O7-H21 -179° | 0.00 |
| 2 | C1-O2-C3-C4 -173°; C4-C5-C6-O7 -177°; C5-C6-O7-H21 68° | 0.07 |
| 3 | C1-O2-C3-C4 -173°; C4-C5-C6-O7 -59°; C5-C6-O7-H21 -64° | 0.16 |
| 4 | C1-O2-C3-C4 -172°; C4-C5-C6-O7 -175°; C5-C6-O7-H21 -72° | 0.48 |
| 5 | C1-O2-C3-C4 -174°; C4-C5-C6-O7 63°; C5-C6-O7-H21 -77° | 0.50 |

**CO[C@@H]1C[C@H](CO)CCC1=O**

| conformer | shape | energy above the lowest (kcal/mol) |
| --- | --- | --- |
| 1 | C1-O2-C3-C4 -171°; C4-C5-C6-O7 -75°; C5-C6-O7-H21 57°; hydrogen bond O7-H···O2 1.84 Å | 0.00 |
| 2 | C1-O2-C3-C4 -165°; C4-C5-C6-O7 175°; C5-C6-O7-H21 179° | 0.55 |
| 3 | C1-O2-C3-C4 -165°; C4-C5-C6-O7 63°; C5-C6-O7-H21 -178° | 0.82 |
| 4 | C1-O2-C3-C4 -165°; C4-C5-C6-O7 63°; C5-C6-O7-H21 -72° | 0.98 |
| 5 | C1-O2-C3-C4 -165°; C4-C5-C6-O7 175°; C5-C6-O7-H21 75° | 1.07 |

**c1coc(CSC[C@@H]2CO2)c1**

| conformer | shape | energy above the lowest (kcal/mol) |
| --- | --- | --- |
| 1 | O3-C4-C5-S6 -77°; C4-C5-S6-C7 -63°; C5-S6-C7-C8 -69°; S6-C7-C8-C9 151° | 0.00 |
| 2 | O3-C4-C5-S6 74°; C4-C5-S6-C7 51°; C5-S6-C7-C8 74°; S6-C7-C8-C9 24° | 0.70 |
| 3 | O3-C4-C5-S6 -107°; C4-C5-S6-C7 61°; C5-S6-C7-C8 75°; S6-C7-C8-C9 -101° | 1.59 |
| 4 | O3-C4-C5-S6 73°; C4-C5-S6-C7 68°; C5-S6-C7-C8 76°; S6-C7-C8-C9 -100° | 1.60 |
| 5 | O3-C4-C5-S6 146°; C4-C5-S6-C7 -79°; C5-S6-C7-C8 66°; S6-C7-C8-C9 -102° | 1.84 |

**COc1cc(Cc2ccccc2)c(C(=O)O)o1**

| conformer | shape | energy above the lowest (kcal/mol) |
| --- | --- | --- |
| 1 | C1-O2-C3-C4 0°; C4-C5-C6-C7 79°; C5-C6-C7-C8 80°; C5-C13-C14-O15 3°; C13-C14-O16-H29 -180° | 0.00 |
| 2 | C1-O2-C3-C4 -1°; C4-C5-C6-C7 76°; C5-C6-C7-C8 75°; C5-C13-C14-O15 4°; C13-C14-O16-H29 -180° | 0.02 |
| 3 | C1-O2-C3-C4 -1°; C4-C5-C6-C7 37°; C5-C6-C7-C8 -103°; C5-C13-C14-O15 -2°; C13-C14-O16-H29 180° | 0.34 |
| 4 | C1-O2-C3-C4 0°; C4-C5-C6-C7 -21°; C5-C6-C7-C8 98°; C5-C13-C14-O15 1°; C13-C14-O16-H29 -180° | 0.40 |
| 5 | C1-O2-C3-C4 -179°; C4-C5-C6-C7 -80°; C5-C6-C7-C8 94°; C5-C13-C14-O15 -3°; C13-C14-O16-H29 180° | 0.48 |